Calculated reaction enthalpies from bond strengths (gas phase, 298.15 K, bond dissociation enthalpies in kcal/mol, ±0.5 kcal/mol)

C=CCC(N)CC=C + ClCl → Cl + C=CCC(N)C(Cl)C=C; broken H-C in C=CCC(N)CC=C 87.4, Cl-Cl in ClCl 57.8; formed H-Cl in Cl 103.0, C-Cl in C=CCC(N)C(Cl)C=C 72.6; ΔH 145.2 - 175.6 = -30.4 kcal/mol

CC(C)(C)C=CC=C=O + O → O=C=CO + C=CC(C)(C)C; broken C-C in CC(C)(C)C=CC=C=O 106.6, O-H in O 118.6; formed C-O in O=C=CO 87.1, C-H in C=CC(C)(C)C 110.6; ΔH 225.2 - 197.7 = 27.5 kcal/mol

O=C(O)C1CC1=O + CCl → COC(=O)C1CC1=O + Cl; broken O-H in O=C(O)C1CC1=O 110.9, C-Cl in CCl 83.6; formed O-C in COC(=O)C1CC1=O 89.3, H-Cl in Cl 103.0; ΔH 194.5 - 192.3 = 2.2 kcal/mol